Bond dissociation enthalpies, computed (isolated molecules, 298.15 K, some bonds left out, ±0.4 kcal/mol)

**N=C(S)CCCO**

bond	radicals formed	bond dissociation enthalpy (kcal/mol)
C-S	N=[C]CCCO + [SH]	77.2
C-C	N=[C]S + [CH2]CCO	89.0
C-C	[CH2]C(=N)S + [CH2]CO	84.7
C-C	[CH2]CC(=N)S + [CH2]O	88.7
C-O	[CH2]CCC(=N)S + [OH]	96.6
N-H	[N]=C(S)CCCO + [H]	93.5
S-H	N=C([S])CCCO + [H]	86.7
C-H	N=C(S)[CH]CCO + [H]	91.2
C-H	N=C(S)C[CH]CO + [H]	99.3
C-H	N=C(S)CC[CH]O + [H]	92.5
O-H	N=C(S)CCC[O] + [H]	106.9

**N=C([SiH3])Cc1ccc([N+](=O)[O-])cc1**

bond	radicals formed	bond dissociation enthalpy (kcal/mol)
C-Si	N=[C]Cc1ccc([N+](=O)[O-])cc1 + [SiH3]	79.7
C-C	N=[C][SiH3] + [CH2]c1ccc([N+](=O)[O-])cc1	68.6
C-C	[CH2]C(=N)[SiH3] + O=[N+]([O-])c1cc[c]cc1	93.9
N-H	[N]=C([SiH3])Cc1ccc([N+](=O)[O-])cc1 + [H]	85.4
Si-H	N=C([SiH2])Cc1ccc([N+](=O)[O-])cc1 + [H]	89.8
C-H	N=C([SiH3])[CH]c1ccc([N+](=O)[O-])cc1 + [H]	82.9
C-H	N=C([SiH3])Cc1[c]cc([N+](=O)[O-])cc1 + [H]	113.5
C-H	N=C([SiH3])Cc1c[c]c([N+](=O)[O-])cc1 + [H]	115.5

**N=CCB(O)O**

bond	radicals formed	bond dissociation enthalpy (kcal/mol)
C-C	[CH]=N + [CH2]B(O)O	90.8
C-B	[CH2]C=N + O[B]O	99.2
B-O	N=CC[B]O + [OH]	150.5
N-H	[N]=CCB(O)O + [H]	92.7
C-H	N=[C]CB(O)O + [H]	96.4
C-H	N=C[CH]B(O)O + [H]	87.9
O-H	N=CCB([O])O + [H]	116.5

**N=CCBr**

bond	radicals formed	bond dissociation enthalpy (kcal/mol)
C-C	[CH]=N + [CH2]Br	87.9
C-Br	[CH2]C=N + [Br]	59.3
N-H	[N]=CCBr + [H]	91.3
C-H	N=[C]CBr + [H]	98.0
C-H	N=C[CH]Br + [H]	88.8

**N=CCC(F)(F)F**

bond	radicals formed	bond dissociation enthalpy (kcal/mol)
C-C	[CH]=N + [CH2]C(F)(F)F	89.1
C-C	[CH2]C=N + F[C](F)F	87.7
C-F	N=CC[C](F)F + [F]	125.9
N-H	[N]=CCC(F)(F)F + [H]	89.7
C-H	N=[C]CC(F)(F)F + [H]	95.4
C-H	N=C[CH]C(F)(F)F + [H]	92.7

**N=CCC1CCC1**

bond	radicals formed	bond dissociation enthalpy (kcal/mol)
C-C	[CH]=N + [CH2]C1CCC1	88.3
C-C	[CH2]C=N + [CH]1CCC1	80.2
N-H	[N]=CCC1CCC1 + [H]	89.6
C-H	N=[C]CC1CCC1 + [H]	95.3
C-H	N=C[CH]C1CCC1 + [H]	87.6
C-H	N=CC[C]1CCC1 + [H]	98.6
C-H	N=CCC1[CH]CC1 + [H]	100.5
C-H	N=CCC1C[CH]C1 + [H]	99.9